Calculated bond dissociation enthalpy by substituent (isolated molecules, 298.15 K, ±0.5 kcal/mol):

| substituent | molecule | product | bond dissociation enthalpy (kcal/mol) |
| --- | --- | --- | --- |
| acetyl | CC(=O)c1ccc(C#N)cc1 | CC(=O)c1[c]cc(C#N)cc1 + [H] | 112.5 |
| benzyl | N#Cc1ccc(Cc2ccccc2)cc1 | N#Cc1c[c]c(Cc2ccccc2)cc1 + [H] | 113.7 |
| ethynyl | (4-cyanophenyl)acetylene (C#Cc1ccc(C#N)cc1) | C#Cc1[c]cc(C#N)cc1 + [H] | 114.7 |
| methoxycarbonyl | COC(=O)c1ccc(C#N)cc1 | COC(=O)c1[c]cc(C#N)cc1 + [H] | 114.4 |
| formyl | N#Cc1ccc(C=O)cc1 | N#Cc1c[c]c(C=O)cc1 + [H] | 114.0 |
| H | benzonitrile (N#Cc1ccccc1) | N#Cc1c[c]ccc1 + [H] | 113.4 |
| ethyl | CCc1ccc(C#N)cc1 | CCc1[c]cc(C#N)cc1 + [H] | 113.2 |
| dimethylphosphino | CP(C)c1ccc(C#N)cc1 | CP(C)c1[c]cc(C#N)cc1 + [H] | 111.9 |
| cyano | N#Cc1ccc(C#N)cc1 | N#Cc1[c]cc(C#N)cc1 + [H] | 115.3 |
| methylsulfonyl | CS(=O)(=O)c1ccc(C#N)cc1 | CS(=O)(=O)c1[c]cc(C#N)cc1 + [H] | 115.0 |
| cyclopropyl | (4-cyanophenyl)cyclopropane (N#Cc1ccc(C2CC2)cc1) | N#Cc1c[c]c(C2CC2)cc1 + [H] | 112.7 |
| isopropyl | CC(C)c1ccc(C#N)cc1 | CC(C)c1[c]cc(C#N)cc1 + [H] | 112.6 |

| substituent | molecule | product | bond dissociation enthalpy (kcal/mol) |
| --- | --- | --- | --- |
| carbamoyl | CP(C)(=O)CCCCC(N)=O | [CH2]P(C)(C)=O + [CH2]CCC(N)=O | 92.8 |
| H | CCCCP(C)(C)=O | [CH2]CC + [CH2]P(C)(C)=O | 89.3 |
| cyclopropyl | CP(C)(=O)CCCCC1CC1 | [CH2]P(C)(C)=O + [CH2]CCC1CC1 | 89.7 |
| formyl | CP(C)(=O)CCCCC=O | [CH2]P(C)(C)=O + [CH2]CCC=O | 90.0 |
| ethynyl | C#CCCCCP(C)(C)=O | C#CCC[CH2] + [CH2]P(C)(C)=O | 89.7 |
| chloro | CP(C)(=O)CCCCCl | [CH2]P(C)(C)=O + [CH2]CCCl | 90.0 |
| amino | CP(C)(=O)CCCCN | [CH2]P(C)(C)=O + [CH2]CCN | 90.5 |
| acetyl | CC(=O)CCCCP(C)(C)=O | [CH2]CCC(C)=O + [CH2]P(C)(C)=O | 92.0 |